## Enthalpies of isomers of C13H18N4O2, computed (gas phase, 298.15 K, ±0.3 kcal/mol)

isomer                                       enthalpy above the lowest of these (kcal/mol)
O=C(O[C@@H]1C[C@H]2CCCC[C@H]2CN1)c1nccnn1    0.0
O=C(O[C@@H]1C[C@@H]2CCCC[C@H]2CN1)c1nccnn1   3.0
O=C(O[C@@H]1C[C@@H]2CCCC[C@@H]2CN1)c1nccnn1  3.5
O=C(O[C@@H]1C[C@H]2CCCC[C@@H]2CN1)c1nccnn1   3.9